Deprotonation enthalpies, calculated (isolated molecules, 298.15 K, from a machine-learned potential, ±2 kJ/mol)

**CC(C)c1cc(S)cc(S)n1**

{"ion_formed": "CC(C)c1cc([S-])cc(S)n1", "atom": "S", "deprotonation_enthalpy_kj_per_mol": 1376.9}
{"ion_formed": "CC(C)c1cc(S)cc([S-])n1", "atom": "S", "deprotonation_enthalpy_kj_per_mol": 1406.0}

**C#CCOC(=O)OCc1ccccc1**

{"ion_formed": "[C-]#CCOC(=O)OCc1ccccc1", "atom": "C", "deprotonation_enthalpy_kj_per_mol": 1535.5}

**CSCCCC(=O)O**

{"ion_formed": "CSCCCC(=O)[O-]", "atom": "O", "deprotonation_enthalpy_kj_per_mol": 1428.5}
{"ion_formed": "CSCC[CH-]C(=O)O", "atom": "C", "deprotonation_enthalpy_kj_per_mol": 1521.8}

**N#CCC=C(Oc1ccccc1)C1CC1**

{"ion_formed": "N#C[CH-]C=C(Oc1ccccc1)C1CC1", "atom": "C", "deprotonation_enthalpy_kj_per_mol": 1469.3}